## Geometry and vibrations, calculated (isolated molecules, Å, at the energy minimum)

### CC(C)OC(=O)CSc1nc2ccc(NN)nc2cc1NOC#N, C14H16N6O3S

40
CC(C)OC(=O)CSc1nc2ccc(NN)nc2cc1NOC#N C14H16N6O3S
C 3.5017 -1.5407 -0.4257
S -0.3792 -1.6082 2.8966
O 2.4574 -2.2632 0.2774
N -2.9205 2.4775 -3.4197
C -1.0128 -0.5400 1.6435
C -1.1609 -0.3378 -1.9339
H -2.8679 4.0814 -2.2757
C 4.7922 -1.6248 0.3595
H 4.6757 -1.1729 1.3415
N -3.3929 3.7604 -3.0840
H 0.3216 -3.0826 1.1397
H -1.5700 0.2896 -3.9332
O 2.1379 -0.4937 1.6356
H 1.3108 -3.1927 2.6023
C 3.5948 -2.1822 -1.7897
C -2.3735 1.6685 -2.4511
C -3.1681 2.4595 4.2371
H -4.3455 3.6522 -2.7588
H -2.4607 2.4606 -4.3129
H 3.8829 -3.2287 -1.6986
H -0.9108 0.6595 3.9203
N -1.7939 0.8613 3.4552
C -1.6726 0.4967 -2.8769
H -0.6248 -1.2398 -2.1941
H -2.7020 2.4071 1.3787
N -2.5470 1.9999 -1.1932
O -1.9898 2.2782 3.7187
C -1.6726 0.6517 2.0600
H 5.5815 -1.0941 -0.1716
H 2.6393 -2.1277 -2.3073
H 3.1777 -0.5038 -0.5040
N -4.2070 2.7046 4.6901
C -2.0395 1.1594 -0.2475
H 5.0936 -2.6657 0.4749
C 1.8641 -1.6091 1.2816
C 0.8178 -2.5058 1.9137
C -2.1960 1.4909 1.1150
C -1.3415 -0.0222 -0.5620
H 4.3451 -1.6675 -2.3877
N -0.8447 -0.8563 0.3859

Harmonic vibrations (cm^-1): 8, 14, 24, 32, 42, 57, 82, 95, 104, 124, 137, 140, 164, 174, 200, 218, 220, 231, 236, 259, 292, 297, 315, 332, 364, 383, 398, 423, 444, 467, 480, 484, 491, 499, 509, 560, 580, 611, 627, 640, 661, 707, 714, 745, 785, 798, 813, 836, 847, 859, 873, 907, 913, 920, 940, 960, 969, 981, 988, 989, 1018, 1099, 1120, 1146, 1148, 1181, 1188, 1195, 1210, 1215, 1222, 1228, 1290, 1312, 1334, 1361, 1374, 1381, 1391, 1393, 1415, 1424, 1434, 1435, 1457, 1491, 1494, 1495, 1504, 1518, 1519, 1534, 1607, 1649, 1662, 1712, 1799, 2296, 3044, 3047, 3078, 3085, 3121, 3131, 3133, 3143, 3152, 3186, 3205, 3222, 3458, 3462, 3542, 3626
Zero-point energy: 800.6 kJ/mol
Entropy at 298.15 K (vibrations below 60 cm^-1 counted as 60): 681.3 J/(mol K)
Rotational constants (GHz): 0.231, 0.159, 0.103

### CC(C)OC(=O)N1C[C@@](C=O)(CN)[C@H](O)S[C@]1(F)Cl, C10H16ClFN2O4S

35
CC(C)OC(=O)N1C[C@@](C=O)(CN)[C@H](O)S[C@]1(F)Cl C10H16ClFN2O4S
O -2.7941 -2.8075 0.2627
C 0.2381 -2.5529 1.0519
N -0.5688 -3.4658 1.8729
F -1.9322 1.3995 -0.3161
C 1.3559 3.3068 1.5332
H -1.8559 -1.0571 0.8368
H 1.3569 -1.3077 -0.9280
N -0.1223 0.1152 -0.7966
O 0.4806 2.2617 -0.4630
C 0.8771 0.9992 -0.3935
C -1.8937 -1.7678 0.0063
H -0.3769 -4.4171 1.5840
O 1.9653 0.6199 -0.0288
C 1.4226 3.2554 0.0230
C -0.4674 -2.2822 -0.2729
H 0.3440 -1.6041 1.5800
H 2.0441 4.0649 1.9051
H -0.3085 -3.3896 2.8458
H -1.1568 -3.4635 -2.0273
H 1.6808 5.3478 -0.3311
H 2.4152 2.9499 -0.3024
C 1.0072 4.5487 -0.6359
H 1.0400 4.4575 -1.7192
C -1.4131 0.5375 -1.2282
C 0.2896 -1.2481 -1.1184
H 1.6360 2.3484 1.9642
H -0.0062 4.8151 -0.3395
S -2.5349 -0.8636 -1.4392
H 1.2415 -2.9363 0.8533
O -0.0535 -4.5968 -0.7833
Cl -1.3956 1.4043 -2.8028
C -0.5759 -3.5532 -1.0944
H 0.3473 3.5660 1.8531
H 0.1151 -1.4239 -2.1819
H -2.4017 -3.2608 1.0304

Harmonic vibrations (cm^-1): 30, 34, 44, 67, 85, 98, 110, 115, 154, 160, 205, 218, 226, 235, 243, 255, 274, 280, 305, 318, 333, 348, 360, 385, 404, 420, 425, 443, 472, 474, 525, 571, 629, 695, 710, 738, 762, 785, 819, 850, 865, 895, 911, 942, 943, 959, 962, 980, 992, 1064, 1072, 1087, 1122, 1145, 1154, 1179, 1182, 1215, 1218, 1226, 1248, 1282, 1329, 1351, 1364, 1378, 1387, 1398, 1408, 1416, 1420, 1426, 1433, 1439, 1490, 1492, 1494, 1498, 1504, 1519, 1649, 1768, 1773, 2964, 3027, 3034, 3046, 3046, 3050, 3090, 3093, 3125, 3135, 3138, 3141, 3148, 3508, 3588, 3597
Zero-point energy: 717.3 kJ/mol
Entropy at 298.15 K (vibrations below 60 cm^-1 counted as 60): 608.7 J/(mol K)
Rotational constants (GHz): 0.522, 0.222, 0.185